# Computed reaction enthalpies from bond strengths (isolated molecules, 298.15 K, bond dissociation enthalpies in kcal/mol, machine-learned potential, ±0.7 kcal/mol)

C=CC(SC=Cc1ccc([N+](=O)[O-])cc1)P(C)C + Cl (hydrogen chloride) -> C=CC(Cl)(SC=Cc1ccc([N+](=O)[O-])cc1)P(C)C + [H][H] (hydrogen)
Broken: C-H in C=CC(SC=Cc1ccc([N+](=O)[O-])cc1)P(C)C 81.3, Cl-H in Cl (hydrogen chloride) 103.0
Formed: C-Cl in C=CC(Cl)(SC=Cc1ccc([N+](=O)[O-])cc1)P(C)C 64.8, H-H in [H][H] (hydrogen) 104.1
ΔH = 184.3 - 168.9 = 15.4 kcal/mol